## Conformers, computed (isolated molecules, atoms numbered as in the SMILES, hydrogens last, from a machine-learned potential, ±0.4 kJ/mol)

### CC[C@@](C)(CC(N)=O)c1ccnn1CNc1cccc(O)c1

conformer	shape	energy above the lowest (kJ/mol)
1	C1-C2-C3-C4 -64°; C2-C3-C5-C6 178°; C3-C5-C6-N7 -101°; C5-C6-N7-H33 9°; C2-C3-C9-C10 118°	0.00
2	C1-C2-C3-C4 52°; C2-C3-C5-C6 -96°; C3-C5-C6-N7 97°; C5-C6-N7-H33 175°; C2-C3-C9-C10 -16°; hydrogen bond N15-H···O8 2.09 Å	0.24
3	C1-C2-C3-C4 69°; C2-C3-C5-C6 60°; C3-C5-C6-N7 99°; C5-C6-N7-H33 -168°; C2-C3-C9-C10 130°	1.97
4	C1-C2-C3-C4 50°; C2-C3-C5-C6 48°; C3-C5-C6-N7 73°; C5-C6-N7-H33 -19°; C2-C3-C9-C10 -7°	16.20
5	C1-C2-C3-C4 71°; C2-C3-C5-C6 -173°; C3-C5-C6-N7 -55°; C5-C6-N7-H33 173°; C2-C3-C9-C10 101°	16.68

### O=C(Cc1ccc(Cl)cc1)Oc1ccccc1

conformer	shape	energy above the lowest (kJ/mol)
1	O1-C2-C3-C4 98°; C2-C3-C4-C5 -84°; O1-C2-O11-C12 -7°; C2-O11-C12-C13 -64°	0.00
2	O1-C2-C3-C4 -91°; C2-C3-C4-C5 76°; O1-C2-O11-C12 5°; C2-O11-C12-C13 74°	0.09
3	O1-C2-C3-C4 -98°; C2-C3-C4-C5 -97°; O1-C2-O11-C12 2°; C2-O11-C12-C13 119°	0.29
4	O1-C2-C3-C4 93°; C2-C3-C4-C5 107°; O1-C2-O11-C12 -3°; C2-O11-C12-C13 -94°	0.43
5	O1-C2-C3-C4 -7°; C2-C3-C4-C5 85°; O1-C2-O11-C12 0°; C2-O11-C12-C13 61°	3.26

### CO[C@@H]1C[C@@H](CN)[C@](Br)(C=O)C1

conformer	shape	energy above the lowest (kJ/mol)
1	C1-O2-C3-C4 -174°; C4-C5-C6-N7 175°; C5-C6-N7-H22 71°; C5-C8-C10-O11 -67°	0.00
2	C1-O2-C3-C4 -78°; C4-C5-C6-N7 175°; C5-C6-N7-H22 -171°; C5-C8-C10-O11 -66°	0.17
3	C1-O2-C3-C4 -76°; C4-C5-C6-N7 -65°; C5-C6-N7-H22 -71°; C5-C8-C10-O11 -8°	8.46
4	C1-O2-C3-C4 -76°; C4-C5-C6-N7 -64°; C5-C6-N7-H22 73°; C5-C8-C10-O11 -5°	11.69

### CO[C@@H]1C[C@H](CN)[C@](Br)(C=O)C1

conformer	shape	energy above the lowest (kJ/mol)
1	C1-O2-C3-C4 -172°; C4-C5-C6-N7 177°; C5-C6-N7-H22 -69°; C5-C8-C10-O11 -84°	0.00
2	C1-O2-C3-C4 -173°; C4-C5-C6-N7 67°; C5-C6-N7-H22 170°; C5-C8-C10-O11 -106°	7.97
3	C1-O2-C3-C4 -175°; C4-C5-C6-N7 65°; C5-C6-N7-H22 57°; C5-C8-C10-O11 -135°	9.14
4	C1-O2-C3-C4 -175°; C4-C5-C6-N7 67°; C5-C6-N7-H22 59°; C5-C8-C10-O11 -106°	9.77
5	C1-O2-C3-C4 -72°; C4-C5-C6-N7 -70°; C5-C6-N7-H22 -168°; C5-C8-C10-O11 45°	10.00

### C=CCCCCCSC

conformer	shape	energy above the lowest (kJ/mol)
1	C1-C2-C3-C4 -118°; C2-C3-C4-C5 -179°; C3-C4-C5-C6 -179°; C4-C5-C6-C7 180°; C5-C6-C7-S8 -177°	0.00
2	C1-C2-C3-C4 117°; C2-C3-C4-C5 180°; C3-C4-C5-C6 175°; C4-C5-C6-C7 60°; C5-C6-C7-S8 56°	0.25
3	C1-C2-C3-C4 118°; C2-C3-C4-C5 178°; C3-C4-C5-C6 -176°; C4-C5-C6-C7 -59°; C5-C6-C7-S8 -54°	0.41
4	C1-C2-C3-C4 120°; C2-C3-C4-C5 -66°; C3-C4-C5-C6 175°; C4-C5-C6-C7 59°; C5-C6-C7-S8 55°	0.55
5	C1-C2-C3-C4 121°; C2-C3-C4-C5 -59°; C3-C4-C5-C6 -63°; C4-C5-C6-C7 -176°; C5-C6-C7-S8 64°	0.96

### Cc1ccc(COCC(F)F)cc1

conformer	shape	energy above the lowest (kJ/mol)
1	C4-C5-C6-O7 47°; C5-C6-O7-C8 68°; C6-O7-C8-C9 -174°; O7-C8-C9-F10 70°	0.00
2	C4-C5-C6-O7 54°; C5-C6-O7-C8 67°; C6-O7-C8-C9 179°; O7-C8-C9-F10 -69°	0.02
3	C4-C5-C6-O7 65°; C5-C6-O7-C8 67°; C6-O7-C8-C9 -97°; O7-C8-C9-F10 -179°	2.67
4	C4-C5-C6-O7 137°; C5-C6-O7-C8 178°; C6-O7-C8-C9 -175°; O7-C8-C9-F10 71°	3.59